Conformers of C1CCC(C[C@H]2CO[C@@H]3CCCN[C@@H]23)C1, calculated (gas phase, atoms numbered as in the SMILES, hydrogens last, machine-learned potential, ±0.4 kJ/mol):

| conformer | shape | relative energy (kJ/mol) |
| --- | --- | --- |
| 1 | C3-C4-C5-C6 64°; C4-C5-C6-C7 67°; O8 on C9 equatorial; C6 on C14 equatorial | 0.0 |
| 2 | C3-C4-C5-C6 -173°; C4-C5-C6-C7 167°; O8 on C9 equatorial; C6 on C14 equatorial | 3.1 |
| 3 | C3-C4-C5-C6 -65°; C4-C5-C6-C7 78°; O8 on C9 equatorial; C6 on C14 equatorial | 4.3 |
| 4 | C3-C4-C5-C6 -70°; C4-C5-C6-C7 165°; O8 on C9 equatorial; C6 on C14 equatorial | 4.7 |
| 5 | C3-C4-C5-C6 175°; C4-C5-C6-C7 164°; O8 on C9 equatorial; C6 on C14 equatorial | 5.0 |